# Calculated bonds broken and formed (gas phase, 298.15 K, bond dissociation enthalpies in kcal/mol, ±0.6 kcal/mol)

O=C(O)c1cnco1 + N → NC(=O)O + c1cocn1
Broken: C-C in O=C(O)c1cnco1 113.0, N-H in N 107.2
Formed: C-N in NC(=O)O 104.0, C-H in c1cocn1 121.5
ΔH = 220.2 - 225.5 = -5.3 kcal/mol

COc1cccnc1-c1ccccc1 + N → CN + Oc1cccnc1-c1ccccc1
Broken: C-O in COc1cccnc1-c1ccccc1 62.4, N-H in N 107.2
Formed: C-N in CN 84.2, O-H in Oc1cccnc1-c1ccccc1 87.0
ΔH = 169.6 - 171.2 = -1.6 kcal/mol

C#CCC1CC1c1ccc(Cl)cc1 + ClCl → Cl + C#CCC1CC1c1ccc(Cl)cc1Cl
Broken: H-C in C#CCC1CC1c1ccc(Cl)cc1 112.5, Cl-Cl in ClCl 57.8
Formed: H-Cl in Cl 103.0, C-Cl in C#CCC1CC1c1ccc(Cl)cc1Cl 96.9
ΔH = 170.3 - 199.9 = -29.6 kcal/mol